**Reaction enthalpies from bond strengths (computed, isolated molecules, 298.15 K, bond dissociation enthalpies in kcal/mol, machine-learned potential, ±0.5 kcal/mol)**

CO[SiH2]C1CC1 + hydrogen peroxide (OO) → CO[SiH2]O + hydroxycyclopropane (OC1CC1)
Broken: Si-C in CO[SiH2]C1CC1 99.2, O-O in hydrogen peroxide (OO) 50.1
Formed: Si-O in CO[SiH2]O 132.6, C-O in hydroxycyclopropane (OC1CC1) 102.7
ΔH = 149.3 - 235.3 = -86.0 kcal/mol